Computed conformers (gas phase, atoms numbered as in the SMILES, hydrogens last, ±0.4 kJ/mol):

**CO/C=C/C=C\C=C/C(=O)O**

conformer	shape	ΔE (kJ/mol)
1	C1-O2-C3-C4 0°; C3-C4-C5-C6 180°; C5-C6-C7-C8 180°; C7-C8-C9-O10 0°; C8-C9-O11-H21 -180°	0.0
2	C1-O2-C3-C4 0°; C3-C4-C5-C6 -180°; C5-C6-C7-C8 180°; C7-C8-C9-O10 -179°; C8-C9-O11-H21 -180°	5.7
3	C1-O2-C3-C4 174°; C3-C4-C5-C6 178°; C5-C6-C7-C8 -179°; C7-C8-C9-O10 -1°; C8-C9-O11-H21 -180°	7.6
4	C1-O2-C3-C4 -2°; C3-C4-C5-C6 -41°; C5-C6-C7-C8 170°; C7-C8-C9-O10 -3°; C8-C9-O11-H21 180°	13.0
5	C1-O2-C3-C4 173°; C3-C4-C5-C6 179°; C5-C6-C7-C8 -178°; C7-C8-C9-O10 180°; C8-C9-O11-H21 179°	13.5

**CO/C=C/C=C/C=C/C(F)(F)F**

conformer	shape	ΔE (kJ/mol)
1	C1-O2-C3-C4 0°; C3-C4-C5-C6 180°; C5-C6-C7-C8 180°; C7-C8-C9-F10 -121°	0.0
2	C1-O2-C3-C4 -174°; C3-C4-C5-C6 -179°; C5-C6-C7-C8 -179°; C7-C8-C9-F10 -120°	7.8
3	C1-O2-C3-C4 0°; C3-C4-C5-C6 179°; C5-C6-C7-C8 -27°; C7-C8-C9-F10 122°	13.2
4	C1-O2-C3-C4 2°; C3-C4-C5-C6 30°; C5-C6-C7-C8 180°; C7-C8-C9-F10 122°	13.8
5	C1-O2-C3-C4 164°; C3-C4-C5-C6 -30°; C5-C6-C7-C8 -180°; C7-C8-C9-F10 120°	21.4

**CO/C=C/C=C/C=C\C(F)(F)F**

conformer	shape	ΔE (kJ/mol)
1	C1-O2-C3-C4 0°; C3-C4-C5-C6 -180°; C5-C6-C7-C8 -180°; C7-C8-C9-F10 121°	0.0
2	C1-O2-C3-C4 -173°; C3-C4-C5-C6 -179°; C5-C6-C7-C8 -179°; C7-C8-C9-F10 -2°	8.4
3	C1-O2-C3-C4 -2°; C3-C4-C5-C6 -28°; C5-C6-C7-C8 -179°; C7-C8-C9-F10 126°	14.0
4	C1-O2-C3-C4 0°; C3-C4-C5-C6 -179°; C5-C6-C7-C8 34°; C7-C8-C9-F10 -82°	16.5
5	C1-O2-C3-C4 -174°; C3-C4-C5-C6 26°; C5-C6-C7-C8 177°; C7-C8-C9-F10 -12°	21.0